**Electron affinities of radicals (computed, isolated molecules, 298.15 K, from a machine-learned potential, ±1.9 kJ/mol)**

radical: anion; electron affinity (kJ/mol)
O=C1N[C](O)C(=O)N1: O=c1[nH]c(=O)[c-](O)[nH]1; 141.0
[O]C1NC(=O)NC1=O: O=C1NC(=O)C([O-])N1; 306.9
[C]#CC(C)CCl: [C-]#CC(C)CCl; 312.6
O=C1[N]C(O)C(=O)N1: O=C1[N-]C(O)C(=O)N1; 347.3
O=C1[N]C(=O)C(O)N1: O=C1[N-]C(=O)C(O)N1; 413.0